Bond strengths of COC(=O)CCOS(C)(=O)=O, computed (isolated molecules, 298.15 K, machine-learned potential, ±0.5 kcal/mol):

bond	radicals formed	bond dissociation enthalpy (kcal/mol)
C-H	[CH2]S(=O)(=O)OCCC(=O)OC + hydrogen atom ([H])	104.3
C-O	methoxy radical (C[O]) + CS(=O)(=O)OCC[C]=O	102.2
C-H	[CH2]OC(=O)CCOS(C)(=O)=O + hydrogen atom ([H])	99.9
C-H	COC(=O)C[CH]OS(C)(=O)=O + hydrogen atom ([H])	99.2
C-H	COC(=O)[CH]COS(C)(=O)=O + hydrogen atom ([H])	97.8
C-C	CO[C]=O + [CH2]COS(C)(=O)=O	96.0
C-O	methyl radical ([CH3]) + CS(=O)(=O)OCCC([O])=O	89.8
C-O	[CH2]CC(=O)OC + CS([O])(=O)=O	89.3
C-C	[CH2]C(=O)OC + [CH2]OS(C)(=O)=O	88.2
O-S	COC(=O)CC[O] + C[S](=O)=O	83.1
C-S	COC(=O)CCO[S](=O)=O + methyl radical ([CH3])	79.7